# Heats of reaction (calculated, gas phase, 298.15 K, machine-learned potential, ±0.03 eV)

reaction	type	reaction enthalpy (eV)	Gibbs energy of reaction (eV)
COCOCSC + ClCl ⇌ COC(Cl)OCSC + Cl	chlorination of a saturated carbon	-1.447	-1.414
CS(=O)(=O)CC=CC=O + C=CC=C ⇌ CS(=O)(=O)CC1CC=CCC1C=O	Diels-Alder reaction with 1,3-butadiene	-1.645	-0.968